Computed geometry of FC(F)(F)c1cccc(/C=C\[C@@H]2CO2)c1, C11H9F3O (gas phase, Å, at the energy minimum)

Rotational constants (GHz): 1.621, 0.253, 0.236

24
FC(F)(F)c1cccc(/C=C\[C@@H]2CO2)c1 C11H9F3O
C -1.7902 -1.1080 1.4002
C 1.5629 1.4757 -1.6282
H -2.6048 -1.0190 4.0382
O -2.1426 0.7644 2.9831
H 0.7620 3.0089 -0.3655
H -0.9428 1.5512 0.6496
H 0.4185 -1.7138 -1.7654
F 3.5523 -0.8025 -2.4843
C 0.5004 -0.6849 -1.4434
C -1.3606 -1.1016 0.1310
C 0.7015 1.9707 -0.6583
H -1.7844 -1.8293 -0.5511
C -1.7964 -0.3277 3.8344
C 2.4000 -0.4031 -3.0437
H -2.5787 -1.7969 1.6763
H 2.2987 2.1166 -2.0910
C -1.2542 -0.2549 2.4787
F 2.7171 0.5101 -3.9683
C -0.3534 -0.1999 -0.4493
C 1.4513 0.1452 -2.0193
H -1.1647 -0.0712 4.6749
C -0.2522 1.1442 -0.0760
F 1.8932 -1.4612 -3.6847
H -0.2331 0.0871 2.3622